## Effects of one substituent, computed (gas phase, 298.15 K, ±0.5 kcal/mol)

### Bond dissociation enthalpy

{"substituent": "methyl", "molecule": "CCOC(=O)NC", "product": "[CH2]C + CNC([O])=O", "bond_dissociation_enthalpy_kcal_per_mol": 89.3}
{"substituent": "methylsulfonyl", "molecule": "CNC(=O)OCS(C)(=O)=O", "product": "CNC([O])=O + [CH2]S(C)(=O)=O", "bond_dissociation_enthalpy_kcal_per_mol": 88.6}
{"substituent": "tert-butyl", "molecule": "CNC(=O)OCC(C)(C)C", "product": "CNC([O])=O + [CH2]C(C)(C)C", "bond_dissociation_enthalpy_kcal_per_mol": 90.3}
{"substituent": "carboxy", "molecule": "CNC(=O)OCC(=O)O", "product": "CNC([O])=O + [CH2]C(=O)O", "bond_dissociation_enthalpy_kcal_per_mol": 82.9}
{"substituent": "isopropyl", "molecule": "CNC(=O)OCC(C)C", "product": "CNC([O])=O + [CH2]C(C)C", "bond_dissociation_enthalpy_kcal_per_mol": 90.0}
{"substituent": "acetyl", "molecule": "CNC(=O)OCC(C)=O", "product": "CNC([O])=O + [CH2]C(C)=O", "bond_dissociation_enthalpy_kcal_per_mol": 82.2}
{"substituent": "formyl", "molecule": "CNC(=O)OCC=O", "product": "CNC([O])=O + [CH2]C=O", "bond_dissociation_enthalpy_kcal_per_mol": 80.2}
{"substituent": "hydroxy", "molecule": "CNC(=O)OCO", "product": "CNC([O])=O + [CH2]O", "bond_dissociation_enthalpy_kcal_per_mol": 93.9}
{"substituent": "vinyl", "molecule": "C=CCOC(=O)NC", "product": "[CH2]C=C + CNC([O])=O", "bond_dissociation_enthalpy_kcal_per_mol": 73.8}
{"substituent": "fluoro", "molecule": "CNC(=O)OCF", "product": "CNC([O])=O + [CH2]F", "bond_dissociation_enthalpy_kcal_per_mol": 94.8}
{"substituent": "methylthio", "molecule": "CNC(=O)OCSC", "product": "CNC([O])=O + [CH2]SC", "bond_dissociation_enthalpy_kcal_per_mol": 80.3}
{"substituent": "ethyl", "molecule": "CCCOC(=O)NC", "product": "[CH2]CC + CNC([O])=O", "bond_dissociation_enthalpy_kcal_per_mol": 89.5}

{"substituent": "trifluoromethyl", "molecule": "CC(C)C(Br)CC(F)(F)F", "product": "CC(C)[CH]Br + [CH2]C(F)(F)F", "bond_dissociation_enthalpy_kcal_per_mol": 89.9}
{"substituent": "H", "molecule": "CC(C)C(C)Br", "product": "CC(C)[CH]Br + [CH3]", "bond_dissociation_enthalpy_kcal_per_mol": 89.3}
{"substituent": "carboxy", "molecule": "CC(C)C(Br)CC(=O)O", "product": "CC(C)[CH]Br + [CH2]C(=O)O", "bond_dissociation_enthalpy_kcal_per_mol": 84.6}
{"substituent": "4-nitrophenyl", "molecule": "CC(C)C(Br)Cc1ccc([N+](=O)[O-])cc1", "product": "CC(C)[CH]Br + [CH2]c1ccc([N+](=O)[O-])cc1", "bond_dissociation_enthalpy_kcal_per_mol": 76.3}
{"substituent": "methoxymethyl", "molecule": "COCCC(Br)C(C)C", "product": "[CH2]COC + CC(C)[CH]Br", "bond_dissociation_enthalpy_kcal_per_mol": 90.5}
{"substituent": "tert-butyl", "molecule": "CC(C)C(Br)CC(C)(C)C", "product": "CC(C)[CH]Br + [CH2]C(C)(C)C", "bond_dissociation_enthalpy_kcal_per_mol": 87.1}

### Hydration of the carbonyl group with O

{"substituent": "dimethylamino", "molecule": "CN(C)c1cccc(C(=O)CS(C)(=O)=O)c1", "product": "CN(C)c1cccc(C(O)(O)CS(C)(=O)=O)c1", "reaction_enthalpy_kcal_per_mol": -7.1}
{"substituent": "hydroxy", "molecule": "CS(=O)(=O)CC(=O)c1cccc(O)c1", "product": "CS(=O)(=O)CC(O)(O)c1cccc(O)c1", "reaction_enthalpy_kcal_per_mol": -7.7}
{"substituent": "methylsulfonyl", "molecule": "CS(=O)(=O)CC(=O)c1cccc(S(C)(=O)=O)c1", "product": "CS(=O)(=O)CC(O)(O)c1cccc(S(C)(=O)=O)c1", "reaction_enthalpy_kcal_per_mol": -7.1}
{"substituent": "methoxy", "molecule": "COc1cccc(C(=O)CS(C)(=O)=O)c1", "product": "COc1cccc(C(O)(O)CS(C)(=O)=O)c1", "reaction_enthalpy_kcal_per_mol": -6.9}
{"substituent": "methylthio", "molecule": "CSc1cccc(C(=O)CS(C)(=O)=O)c1", "product": "CSc1cccc(C(O)(O)CS(C)(=O)=O)c1", "reaction_enthalpy_kcal_per_mol": -6.9}
{"substituent": "nitro", "molecule": "CS(=O)(=O)CC(=O)c1cccc([N+](=O)[O-])c1", "product": "CS(=O)(=O)CC(O)(O)c1cccc([N+](=O)[O-])c1", "reaction_enthalpy_kcal_per_mol": -8.8}
{"substituent": "mercapto", "molecule": "CS(=O)(=O)CC(=O)c1cccc(S)c1", "product": "CS(=O)(=O)CC(O)(O)c1cccc(S)c1", "reaction_enthalpy_kcal_per_mol": -7.8}
{"substituent": "isopropyl", "molecule": "CC(C)c1cccc(C(=O)CS(C)(=O)=O)c1", "product": "CC(C)c1cccc(C(O)(O)CS(C)(=O)=O)c1", "reaction_enthalpy_kcal_per_mol": -7.0}
{"substituent": "ethynyl", "molecule": "C#Cc1cccc(C(=O)CS(C)(=O)=O)c1", "product": "C#Cc1cccc(C(O)(O)CS(C)(=O)=O)c1", "reaction_enthalpy_kcal_per_mol": -8.0}
{"substituent": "fluoro", "molecule": "CS(=O)(=O)CC(=O)c1cccc(F)c1", "product": "CS(=O)(=O)CC(O)(O)c1cccc(F)c1", "reaction_enthalpy_kcal_per_mol": -7.9}
{"substituent": "hydroxymethyl", "molecule": "CS(=O)(=O)CC(=O)c1cccc(CO)c1", "product": "CS(=O)(=O)CC(O)(O)c1cccc(CO)c1", "reaction_enthalpy_kcal_per_mol": -7.0}
{"substituent": "methoxycarbonyl", "molecule": "COC(=O)c1cccc(C(=O)CS(C)(=O)=O)c1", "product": "COC(=O)c1cccc(C(O)(O)CS(C)(=O)=O)c1", "reaction_enthalpy_kcal_per_mol": -7.9}